**Computed enthalpies of isomers of C11H20S (isolated molecules, 298.15 K, machine-learned potential, ±2 kJ/mol)**

isomer: relative enthalpy (kJ/mol)
CS[C@@H]1CCC[C@@H]2CCCC[C@H]21: 0.0
C1CCS[C@@H]2CCCC[C@H]2CC1: 40.3
C1CCC[C@@H]2SCCC[C@H]2CC1: 46.7
C=C[C@@H]1C[C@H](CC)CC[C@H]1SC: 84.9
C=C[C@@H](CC)S/C=C/C(C)(C)C: 145.7
C=C[C@@H](S/C=C\CC)C(C)(C)C: 150.2